Electron affinities of radicals, computed (isolated molecules, 298.15 K, machine-learned potential, ±0.5 kcal/mol)

| radical | anion | electron affinity (kcal/mol) |
| --- | --- | --- |
| CN(C)c1ccncc1C[O] | CN(C)c1ccncc1C[O-] | 54.6 |